Isomers (computed, gas phase, 298.15 K)

**C4H7NO4 (±0.19 kcal/mol)**

isomer,ΔH relative to the lowest isomer listed (kcal/mol)
COC[C@H]1O[C@@H]1[N+](=O)[O-],0.0
COC[C@H]1O[C@H]1[N+](=O)[O-],1.3

**C6H7F3S2 (±0.2 kcal/mol)**

isomer,ΔH relative to the lowest isomer listed (kcal/mol)
C=C[C@H](S)S/C=C/C(F)(F)F,0.0
C=C[C@H](S)S/C=C\C(F)(F)F,1.7

**C6H12F2Si (±0.4 kcal/mol)**

isomer,ΔH relative to the lowest isomer listed (kcal/mol)
C[Si](C)(C)/C=C/C(F)F,0.0
C[Si](C)(C)C1[C@H](F)[C@H]1F,15.8
FC(F)[SiH2]CC1CCC1,37.0

**C15H31BrN6OSi (±0.3 kcal/mol)**

isomer,ΔH relative to the lowest isomer listed (kcal/mol)
CCC[Si](C)(C)[C@H]1CCN[C@@H]1C(C)(C)[C@@](Br)(Cc1nnno1)NN,0.0
CCC[Si](C)(C)[C@H]1CCN[C@@H]1C(C)(C)[C@](Br)(Cc1nnno1)NN,1.3
CCC[Si](C)(C)[C@H]1CCN[C@H]1C(C)(C)[C@@](Br)(Cc1nnno1)NN,4.6
CCC[Si](C)(C)[C@H]1CCN[C@H]1C(C)(C)[C@](Br)(Cc1nnno1)NN,4.6

**C15H24N4O (±0.3 kcal/mol)**

isomer,ΔH relative to the lowest isomer listed (kcal/mol)
NN[C@]1([C@H](O)[C@@H]2CCCc3cc[nH]c3N2)CC[C@H]2C[C@H]21,0.0
NN[C@]1([C@@H](O)[C@H]2CCCc3cc[nH]c3N2)CC[C@H]2C[C@H]21,1.7

**C12H18N4O2S2 (±0.9 kcal/mol)**

isomer,ΔH relative to the lowest isomer listed (kcal/mol)
NC(=O)[C@]1(CSc2nnno2)CS[C@H]2CCCCC[C@@H]21,0.0
CS[C@H]1C[C@@H](S(C)(=O)=O)CC[C@H]1/N=N/c1cccnn1,28.5

**C8H13NO2S (±0.2 kcal/mol)**

isomer,ΔH relative to the lowest isomer listed (kcal/mol)
CC(=O)N[C@H]1CS[C@@H](C(C)=O)C1,0.0
CC(=O)N[C@H]1CS[C@H](C(C)=O)C1,3.1

**C10H13N (±0.2 kcal/mol)**

isomer,ΔH relative to the lowest isomer listed (kcal/mol)
C[C@H]1N[C@@H]1Cc1ccccc1,0.0
C[C@H]1N[C@H]1Cc1ccccc1,2.5